**Computed conformers (gas phase, atoms numbered as in the SMILES, hydrogens last, from a machine-learned potential, ±0.1 kcal/mol)**

c1cnn(CN[C@H]2Cc3cocc32)c1:

conformer: shape, energy above the lowest (kcal/mol)
1: N3-N4-C5-N6 -70°; N4-C5-N6-C7 -59°; C5-N6-C7-C8 77°, 0.00
2: N3-N4-C5-N6 -51°; N4-C5-N6-C7 -66°; C5-N6-C7-C8 -63°, 0.91
3: N3-N4-C5-N6 -64°; N4-C5-N6-C7 -56°; C5-N6-C7-C8 -163°, 0.98
4: N3-N4-C5-N6 -113°; N4-C5-N6-C7 70°; C5-N6-C7-C8 67°, 2.55
5: N3-N4-C5-N6 72°; N4-C5-N6-C7 180°; C5-N6-C7-C8 -71°, 3.76

c1cnnc(C[C@H]2C[C@H]3C[C@H]3CCS2)c1:

1: N4-C5-C6-C7 -73°; C5-C6-C7-C8 168°, 0.00
2: N4-C5-C6-C7 -99°; C5-C6-C7-C8 71°, 0.47
3: N4-C5-C6-C7 27°; C5-C6-C7-C8 65°, 0.58
4: N4-C5-C6-C7 78°; C5-C6-C7-C8 -80°, 1.49
5: N4-C5-C6-C7 125°; C5-C6-C7-C8 178°, 1.64

c1cnnc(C[C@H]2C[C@@H]3C[C@H]3CCS2)c1:

1: N4-C5-C6-C7 -73°; C5-C6-C7-C8 163°, 0.00
2: N4-C5-C6-C7 52°; C5-C6-C7-C8 55°, 0.82
3: N4-C5-C6-C7 91°; C5-C6-C7-C8 -68°, 0.88
4: N4-C5-C6-C7 -101°; C5-C6-C7-C8 57°, 1.33
5: N4-C5-C6-C7 -101°; C5-C6-C7-C8 64°, 2.18

c1cnnc(C[C@H]2C[C@@H]3C[C@@H]3CCS2)c1:

1: N4-C5-C6-C7 -110°; C5-C6-C7-C8 60°, 0.00
2: N4-C5-C6-C7 -82°; C5-C6-C7-C8 164°, 0.08
3: N4-C5-C6-C7 38°; C5-C6-C7-C8 56°, 0.59
4: N4-C5-C6-C7 113°; C5-C6-C7-C8 180°, 0.69
5: N4-C5-C6-C7 96°; C5-C6-C7-C8 -91°, 1.66

c1cnnc(CC[C@H]2CCN[C@H]3CCC[C@H]3C2)c1:

1: N4-C5-C6-C7 -75°; C5-C6-C7-C8 -58°; C6-C7-C8-C9 172°, 0.00
2: N4-C5-C6-C7 -93°; C5-C6-C7-C8 58°; C6-C7-C8-C9 148°, 0.34
3: N4-C5-C6-C7 -86°; C5-C6-C7-C8 178°; C6-C7-C8-C9 65°, 0.66
4: N4-C5-C6-C7 -87°; C5-C6-C7-C8 -177°; C6-C7-C8-C9 -63°, 0.67
5: N4-C5-C6-C7 -109°; C5-C6-C7-C8 54°; C6-C7-C8-C9 58°, 0.92

c1cnnc(CC[C@H]2CCN[C@@H]3CCC[C@H]3C2)c1:

1: N4-C5-C6-C7 -99°; C5-C6-C7-C8 56°; C6-C7-C8-C9 65°, 0.00
2: N4-C5-C6-C7 -98°; C5-C6-C7-C8 58°; C6-C7-C8-C9 66°, 0.02
3: N4-C5-C6-C7 100°; C5-C6-C7-C8 -55°; C6-C7-C8-C9 176°, 0.21
4: N4-C5-C6-C7 104°; C5-C6-C7-C8 -60°; C6-C7-C8-C9 178°, 0.37
5: N4-C5-C6-C7 -77°; C5-C6-C7-C8 -61°; C6-C7-C8-C9 165°, 0.51